## Effects of one substituent, calculated (isolated molecules, 298.15 K, ±2 kJ/mol)

### Addition of methanol to the carbonyl group with CO

substituent	molecule	product	reaction enthalpy (kJ/mol)
vinyl	C=CC(C=O)Cc1ccccc1	C=CC(Cc1ccccc1)C(O)OC	-61
methoxymethyl	COCC(C=O)Cc1ccccc1	COCC(Cc1ccccc1)C(O)OC	-59
cyanomethyl	N#CCC(C=O)Cc1ccccc1	COC(O)C(CC#N)Cc1ccccc1	-56
4-fluorophenyl	O=CC(Cc1ccccc1)c1ccc(F)cc1	COC(O)C(Cc1ccccc1)c1ccc(F)cc1	-54
tert-butyl	CC(C)(C)C(C=O)Cc1ccccc1	COC(O)C(Cc1ccccc1)C(C)(C)C	-36

### Bond dissociation enthalpy

substituent	molecule	product	bond dissociation enthalpy (kJ/mol)
phenyl	COc1cc(-c2ccccc2)n[nH]1	COC1=CC(c2ccccc2)=N[N]1 + [H]	387
aminomethyl	COc1cc(CN)n[nH]1	COC1=CC(CN)=N[N]1 + [H]	393
benzyl	COc1cc(Cc2ccccc2)n[nH]1	COC1=CC(Cc2ccccc2)=N[N]1 + [H]	397
methylsulfinyl	COc1cc(S(C)=O)n[nH]1	COC1=CC(S(C)=O)=N[N]1 + [H]	398
formyl	COc1cc(C=O)n[nH]1	COC1=CC(C=O)=N[N]1 + [H]	409

### Hydrogenation of the C=N bond with [H][H]

substituent	molecule	product	reaction enthalpy (kJ/mol)
2-furyl	CN(C)CC(=N)OCc1ccco1	CN(C)CC(N)OCc1ccco1	-49
dimethylamino	CN(C)COC(=N)CN(C)C	CN(C)COC(N)CN(C)C	-48
H	COC(=N)CN(C)C	COC(N)CN(C)C	-47
allyl	C=CCCOC(=N)CN(C)C	C=CCCOC(N)CN(C)C	-45
amino	CN(C)CC(=N)OCN	CN(C)CC(N)OCN	-36